**Bonds broken and formed (calculated, gas phase, 298.15 K, bond dissociation enthalpies in kJ/mol, ±2 kJ/mol)**

CCCCC(F)Cl + CCl -> CC + FC(Cl)CCCCl
Broken: C-C in CCCCC(F)Cl 374.2, C-Cl in CCl 349.7
Formed: C-C in CC 376.5, C-Cl in FC(Cl)CCCCl 353.9
ΔH = 723.9 - 730.4 = -6.5 kJ/mol

CP(C)C(Cl)CCO + Cl -> CP(CCl)C(Cl)CCO + [H][H]
Broken: C-H in CP(C)C(Cl)CCO 412.6, Cl-H in Cl 431.1
Formed: C-Cl in CP(CCl)C(Cl)CCO 335.2, H-H in [H][H] 435.4
ΔH = 843.7 - 770.6 = 73.1 kJ/mol

ClCCCC1CO1 + Br -> ClCBr + CCC1CO1
Broken: C-C in ClCCCC1CO1 373.0, Br-H in Br 364.7
Formed: C-Br in ClCBr 270.5, C-H in CCC1CO1 425.9
ΔH = 737.7 - 696.4 = 41.3 kJ/mol